Bond strengths, computed (gas phase, 298.15 K, ±0.6 kcal/mol):

CC(C)c1nc2ccc(S)cc2[nH]1

| bond | radicals formed | bond dissociation enthalpy (kcal/mol) |
| --- | --- | --- |
| C-C | [CH3] + C[CH]c1nc2ccc(S)cc2[nH]1 | 76.0 |
| S-H | CC(C)c1nc2ccc([S])cc2[nH]1 + [H] | 77.9 |
| C-H | C[C](C)c1nc2ccc(S)cc2[nH]1 + [H] | 84.7 |
| C-S | CC(C)c1nc2cc[c]cc2[nH]1 + [SH] | 87.7 |
| N-H | CC(C)C1=Nc2ccc(S)cc2[N]1 + [H] | 95.2 |
| C-H | [CH2]C(C)c1nc2ccc(S)cc2[nH]1 + [H] | 101.6 |
| C-C | C[CH]C + Sc1ccc2n[c][nH]c2c1 | 107.6 |
| C-H | CC(C)c1nc2c[c]c(S)cc2[nH]1 + [H] | 113.1 |
| C-H | CC(C)c1nc2ccc(S)[c]c2[nH]1 + [H] | 113.6 |
| C-H | CC(C)c1nc2[c]cc(S)cc2[nH]1 + [H] | 114.3 |

CCc1ncccc1-c1ccccc1

| bond | radicals formed | bond dissociation enthalpy (kcal/mol) |
| --- | --- | --- |
| C-C | [CH3] + [CH2]c1ncccc1-c1ccccc1 | 78.4 |
| C-H | C[CH]c1ncccc1-c1ccccc1 + [H] | 87.2 |
| C-C | [CH2]C + [c]1ncccc1-c1ccccc1 | 96.7 |
| C-H | [CH2]Cc1ncccc1-c1ccccc1 + [H] | 101.3 |
| C-H | CCc1n[c]ccc1-c1ccccc1 + [H] | 106.9 |
| C-H | CCc1ncc[c]c1-c1ccccc1 + [H] | 112.1 |
| C-H | CCc1ncccc1-c1[c]cccc1 + [H] | 112.4 |
| C-H | CCc1ncccc1-c1c[c]ccc1 + [H] | 112.7 |
| C-H | CCc1ncccc1-c1cc[c]cc1 + [H] | 113.0 |
| C-H | CCc1nc[c]cc1-c1ccccc1 + [H] | 113.3 |
| C-C | CCc1[c]cccn1 + [c]1ccccc1 | 116.4 |

CS(=O)(=O)CC=CC(=O)CN

| bond | radicals formed | bond dissociation enthalpy (kcal/mol) |
| --- | --- | --- |
| C-S | C[S](=O)=O + [CH2]C=CC(=O)CN | 54.5 |
| C-H | CS(=O)(=O)CC=CC(=O)[CH]N + [H] | 72.9 |
| C-S | [CH3] + NCC(=O)C=CC[S](=O)=O | 73.2 |
| C-C | CS(=O)(=O)CC=C[C]=O + [CH2]N | 78.0 |
| C-N | [CH2]C(=O)C=CCS(C)(=O)=O + [NH2] | 80.0 |
| C-H | CS(=O)(=O)[CH]C=CC(=O)CN + [H] | 86.6 |
| C-C | [CH]=CCS(C)(=O)=O + NC[C]=O | 95.8 |
| N-H | CS(=O)(=O)CC=CC(=O)C[NH] + [H] | 100.7 |
| C-C | [CH2]S(C)(=O)=O + [CH]=CC(=O)CN | 104.0 |
| C-H | [CH2]S(=O)(=O)CC=CC(=O)CN + [H] | 104.3 |
| C-H | CS(=O)(=O)C[C]=CC(=O)CN + [H] | 108.9 |
| C-H | CS(=O)(=O)CC=[C]C(=O)CN + [H] | 109.3 |